Relaxed molecules: computed positions (Å); atoms in the order of the SMILES, hydrogens last

**COc1ccc(Cc2cccc([N+](=O)[O-])c2)cc1**

{"atoms": ["C", "O", "C", "C", "C", "C", "C", "C", "C", "C", "C", "C", "N", "O", "O", "C", "C", "C", "H", "H", "H", "H", "H", "H", "H", "H", "H", "H", "H", "H", "H"],
 "positions": [[-1.595, 2.337, 4.616], [-1.31, 1.037, 4.14], [-1.279, 0.868, 2.792], [-0.995, -0.429, 2.351], [-0.943, -0.703, 0.998], [-1.175, 0.297, 0.047], [-1.097, -0.019, -1.426], [0.295, -0.411, -1.856], [1.35, 0.499, -1.742], [2.641, 0.152, -2.121], [2.91, -1.119, -2.616], [1.858, -2.011, -2.716], [2.122, -3.363, -3.227], [3.262, -3.622, -3.583], [1.186, -4.148, -3.267], [0.559, -1.684, -2.348], [-1.452, 1.577, 0.501], [-1.507, 1.876, 1.865], [-2.577, 2.674, 4.279], [-0.835, 3.05, 4.293], [-1.589, 2.267, 5.698], [-0.821, -1.199, 3.088], [-0.715, -1.709, 0.671], [-1.422, 0.853, -1.997], [-1.785, -0.831, -1.669], [1.154, 1.485, -1.343], [3.442, 0.869, -2.027], [3.901, -1.422, -2.915], [-0.222, -2.421, -2.451], [-1.637, 2.37, -0.214], [-1.727, 2.885, 2.177]]}

**CCC=C=CP(C)C**

{"atoms": ["C", "C", "C", "C", "C", "P", "C", "C", "H", "H", "H", "H", "H", "H", "H", "H", "H", "H", "H", "H", "H"],
 "positions": [[1.588, -0.767, 1.621], [1.741, -1.843, 0.56], [1.306, -1.414, -0.817], [0.83, -0.23, -1.111], [0.304, 0.934, -1.402], [-1.486, 1.275, -1.425], [-1.568, 2.465, -0.025], [-2.117, -0.224, -0.583], [1.912, -1.136, 2.593], [2.182, 0.112, 1.372], [0.549, -0.448, 1.707], [1.169, -2.731, 0.841], [2.784, -2.166, 0.506], [1.407, -2.139, -1.618], [0.949, 1.748, -1.716], [-1.065, 3.391, -0.303], [-2.612, 2.699, 0.181], [-1.102, 2.062, 0.876], [-3.179, -0.087, -0.383], [-1.594, -0.415, 0.354], [-2.002, -1.09, -1.233]]}

**O=C(Cc1ccco1)SCc1ccncc1**

{"atoms": ["O", "C", "C", "C", "C", "C", "C", "O", "S", "C", "C", "C", "C", "N", "C", "C", "H", "H", "H", "H", "H", "H", "H", "H", "H", "H", "H"],
 "positions": [[1.257, -0.496, 1.961], [1.681, -0.848, 0.888], [2.796, -0.132, 0.161], [2.209, 0.986, -0.632], [1.005, 1.609, -0.617], [1.063, 2.61, -1.641], [2.295, 2.514, -2.192], [3.013, 1.524, -1.591], [1.008, -2.212, -0.023], [-0.481, -2.487, 0.972], [-1.521, -1.438, 0.711], [-1.83, -0.475, 1.664], [-2.785, 0.49, 1.362], [-3.434, 0.557, 0.198], [-3.132, -0.375, -0.711], [-2.195, -1.378, -0.507], [3.503, 0.238, 0.903], [3.314, -0.818, -0.512], [0.179, 1.386, 0.038], [0.29, 3.302, -1.924], [2.798, 3.045, -2.979], [-0.835, -3.476, 0.687], [-0.186, -2.501, 2.019], [-1.324, -0.464, 2.619], [-3.036, 1.251, 2.09], [-3.666, -0.314, -1.651], [-1.987, -2.094, -1.291]]}

**C=C[C@H](O/C=C\CC(C)=O)SC**

{"atoms": ["C", "C", "C", "O", "C", "C", "C", "C", "C", "O", "S", "C", "H", "H", "H", "H", "H", "H", "H", "H", "H", "H", "H", "H", "H", "H"],
 "positions": [[0.943, -2.263, 1.718], [-0.186, -1.739, 2.187], [-1.105, -0.873, 1.391], [-0.728, -0.926, 0.031], [-1.66, -0.476, -0.854], [-1.299, -0.156, -2.095], [0.137, -0.213, -2.539], [1.056, 0.657, -1.695], [0.616, 2.079, -1.455], [2.093, 0.226, -1.244], [-1.134, 0.83, 2.037], [0.636, 1.184, 2.061], [1.573, -2.865, 2.358], [1.26, -2.099, 0.698], [-0.487, -1.887, 3.216], [-2.14, -1.21, 1.503], [-2.682, -0.425, -0.495], [-2.072, 0.151, -2.783], [0.216, 0.139, -3.57], [0.533, -1.227, -2.499], [-0.2, 2.081, -0.729], [0.231, 2.526, -2.371], [1.449, 2.659, -1.07], [1.097, 0.899, 1.119], [0.728, 2.259, 2.196], [1.125, 0.668, 2.882]]}

**CC(=O)CC1C=CCC=C1**

{"atoms": ["C", "C", "O", "C", "C", "C", "C", "C", "C", "C", "H", "H", "H", "H", "H", "H", "H", "H", "H", "H", "H", "H"],
 "positions": [[-1.305, 3.221, -0.524], [-0.173, 2.304, -0.136], [0.987, 2.623, -0.281], [-0.572, 0.968, 0.455], [0.579, -0.033, 0.583], [1.06, -0.47, -0.77], [1.019, -1.732, -1.2], [0.515, -2.876, -0.376], [0.107, -2.457, 1.002], [0.149, -1.195, 1.428], [-2.041, 3.283, 0.276], [-1.812, 2.808, -1.397], [-0.92, 4.207, -0.761], [-1.385, 0.542, -0.14], [-1.002, 1.178, 1.441], [1.395, 0.497, 1.084], [1.452, 0.305, -1.415], [1.379, -1.962, -2.195], [-0.328, -3.357, -0.882], [1.286, -3.651, -0.312], [-0.231, -3.234, 1.676], [-0.159, -0.968, 2.444]]}

**C=C/C=C/C=C/C=C/[N+](=O)[O-]**

{"atoms": ["C", "C", "C", "C", "C", "C", "C", "C", "N", "O", "O", "H", "H", "H", "H", "H", "H", "H", "H", "H"],
 "positions": [[1.865, -0.063, 4.523], [0.871, -0.218, 3.639], [1.03, -0.003, 2.218], [0.033, -0.157, 1.322], [0.2, 0.061, -0.091], [-0.793, -0.087, -0.995], [-0.593, 0.138, -2.402], [-1.568, -0.001, -3.307], [-1.312, 0.235, -4.712], [-2.271, 0.085, -5.462], [-0.189, 0.562, -5.068], [2.855, 0.237, 4.203], [1.713, -0.233, 5.579], [-0.111, -0.52, 3.982], [2.011, 0.301, 1.869], [-0.95, -0.46, 1.668], [1.183, 0.361, -0.437], [-1.78, -0.386, -0.662], [0.389, 0.43, -2.753], [-2.589, -0.285, -3.115]]}

**CP(C)/C=C/C=C/C=C\C(C)(C)C**

{"atoms": ["C", "P", "C", "C", "C", "C", "C", "C", "C", "C", "C", "C", "C", "H", "H", "H", "H", "H", "H", "H", "H", "H", "H", "H", "H", "H", "H", "H", "H", "H", "H", "H", "H", "H"],
 "positions": [[-4.537, -3.395, -1.06], [-4.212, -1.899, -0.04], [-4.768, -2.562, 1.585], [-2.425, -2.087, 0.177], [-1.57, -1.06, 0.018], [-0.138, -1.158, 0.197], [0.698, -0.109, 0.054], [2.13, -0.221, 0.24], [3.062, 0.745, 0.131], [2.888, 2.211, -0.216], [2.287, 2.381, -1.615], [2.017, 2.925, 0.824], [4.271, 2.865, -0.208], [-4.137, -3.247, -2.063], [-5.613, -3.549, -1.142], [-4.085, -4.287, -0.625], [-5.85, -2.692, 1.569], [-4.522, -1.849, 2.37], [-4.3, -3.52, 1.814], [-2.029, -3.063, 0.455], [-1.964, -0.087, -0.259], [0.267, -2.129, 0.461], [0.272, 0.85, -0.208], [2.48, -1.215, 0.501], [4.086, 0.437, 0.316], [1.29, 1.952, -1.689], [2.916, 1.896, -2.363], [2.218, 3.442, -1.863], [2.451, 2.826, 1.819], [1.95, 3.987, 0.584], [1.007, 2.521, 0.859], [4.736, 2.778, 0.775], [4.195, 3.923, -0.456], [4.929, 2.391, -0.938]]}